Proton affinities (computed, isolated molecules, 298.15 K, ±0.5 kcal/mol)

**CC(C)COCC(C)C**

ion formed,atom,proton affinity (kcal/mol)
CC(C)C[OH+]CC(C)C,O,202.0

**C=CC(C=O)OC(F)(F)F**

ion formed,atom,proton affinity (kcal/mol)
C=CC(C=[OH+])OC(F)(F)F,O,182.3

**C=CN1CCC(Cc2ccccc2)C1**

ion formed,atom,proton affinity (kcal/mol)
C=C[NH+]1CCC(Cc2ccccc2)C1,N,230.6

**CSc1ccnc(CN)n1**

ion formed,atom,proton affinity (kcal/mol)
CSc1cc[nH+]c(CN)n1,N,233.1
CSc1ccnc(CN)[nH+]1,N,228.3
CSc1ccnc(C[NH3+])n1,N,227.2
C[SH+]c1ccnc(CN)n1,S,191.5

**CSN1CCOC(C(C)=O)C1**

ion formed,atom,proton affinity (kcal/mol)
CSN1CCOC(C(C)=[OH+])C1,O,204.4
C[SH+]N1CCOC(C(C)=O)C1,S,201.4
CSN1CC[OH+]C(C(C)=O)C1,O,200.0